Tautomers (calculated, isolated molecules, 298.15 K, ±2 kJ/mol):

tautomer A                  tautomer B                  ΔH (A to B) (kJ/mol)  ΔG (A to B) (kJ/mol)  B at equilibrium (%)
C=C(O)Oc1cscc1C(C)(C)C      CC(=O)Oc1cscc1C(C)(C)C      -107.8                -108.9                >99
N=C1C=CC(=C2N=CC=CN2)C=C1   Nc1ccc(-c2ncccn2)cc1        -149.7                -148.5                >99
C=C(O)CS(=O)(=O)NC=C(O)OC   COC(=O)CNS(=O)(=O)CC(C)=O   -139.7                -140.7                >99
C=C(O)CS(=O)(=O)NCC(=O)OC   COC(=O)CNS(=O)(=O)CC(C)=O   -45.0                 -45.4                 >99
COC(O)=CNS(=O)(=O)CC(C)=O   COC(=O)CNS(=O)(=O)CC(C)=O   -102.1                -100.1                >99
COC(=O)CNS(=O)(=O)C=C(C)O   COC(=O)CNS(=O)(=O)CC(C)=O   -19.5                 -19.4                 >99
C=C(O)N(C)COC               COCN(C)C(C)=O               -96.5                 -99.8                 >99
NCCC(N=O)C1CC1              NCCC(=NO)C1CC1              -74.0                 -74.0                 >99
O=C(O)CC1=NN=C(B(O)O)C1     O=C(O)Cc1cc(B(O)O)[nH]n1    -81.5                 -81.4                 >99
OB(O)C1=NN=C(C=C(O)O)C1     O=C(O)Cc1cc(B(O)O)[nH]n1    -109.4                -113.7                >99
O=C(O)C=C1C=C(B(O)O)NN1     O=C(O)Cc1cc(B(O)O)[nH]n1    -83.7                 -86.9                 >99
OB(O)c1cc(C=C(O)O)[nH]n1    O=C(O)Cc1cc(B(O)O)[nH]n1    -84.1                 -84.5                 >99
[O-][N+](O)=CN=CCCc1ccccc1  O=[N+]([O-])CN=CCCc1ccccc1  -32.9                 -34.3                 >99
CC=NC(O)=CC1CO1             CC=NC(=O)CC1CO1             -35.7                 -40.1                 >99